Geometry of CN(/C=C/F)COc1ccccc1, C10H12FNO, calculated (isolated molecules, Å, at the energy minimum):

Rotational constants (GHz): 1.926, 0.319, 0.303

25
CN(/C=C/F)COc1ccccc1 C10H12FNO
C -3.22 -1.17 -0.94
H -1.66 -0.02 -1.85
H -4.63 -2.34 0.18
H -3.14 -2.51 2.16
C -1.97 -0.56 -0.96
H -0.91 -1.43 2.13
C 0.59 0.59 -0.91
H 2.74 -0.74 -1.25
F 2.99 3.53 1.77
C -1.57 -1.37 1.28
C 2.99 2.39 1.05
H 0.61 -0.09 -1.76
C 1.99 2.15 0.21
H -0.07 1.44 -1.12
O 0.10 -0.11 0.24
H 3.85 1.77 1.24
H -3.86 -1.08 -1.81
C 2.91 0.04 -0.51
H 2.90 -0.41 0.48
N 1.90 1.06 -0.66
C -1.14 -0.66 0.15
H 3.90 0.48 -0.69
C -3.66 -1.87 0.17
C -2.82 -1.96 1.28
H 1.18 2.87 0.14